# Proton affinities, calculated (gas phase, 298.15 K, from a machine-learned potential, ±2 kJ/mol)

## CC1NCCCC1Cl

ion formed: atom | proton affinity (kJ/mol)
CC1[NH2+]CCCC1Cl: N | 947.4

## CC1NCCCC1OC(=O)c1cccc2nc[nH]c12

CC1NCCCC1OC(=O)c1cccc2[nH+]c[nH]c12: N | 986.1
CC1[NH2+]CCCC1OC(=O)c1cccc2nc[nH]c12: N | 966.4
CC1NCCCC1OC(=[OH+])c1cccc2nc[nH]c12: O | 877.5

## CC1NCCCCCO1

CC1[NH2+]CCCCCO1: N | 953.6